Reaction enthalpies from bond strengths (calculated, gas phase, 298.15 K, bond dissociation enthalpies in kJ/mol, ±2 kJ/mol)

Nc1ccc(C(Br)CB(O)O)cc1 + C -> CC(Br)c1ccc(N)cc1 + CB(O)O
Broken: C-C in Nc1ccc(C(Br)CB(O)O)cc1 311, C-H in C 438
Formed: C-C in CC(Br)c1ccc(N)cc1 325, C-H in CB(O)O 413
ΔH = 749 - 738 = 11 kJ/mol